Bond dissociation enthalpy by substituent, computed (isolated molecules, 298.15 K, ±2 kJ/mol)

| substituent | molecule | product | bond dissociation enthalpy (kJ/mol) |
| --- | --- | --- | --- |
| ethyl | CCc1cccc(P(C)C)c1 | CCc1c[c]cc(P(C)C)c1 + [H] | 468.5 |
| methyl | Cc1cccc(P(C)C)c1 | Cc1c[c]cc(P(C)C)c1 + [H] | 468.6 |
| methylsulfinyl | CP(C)c1cccc(S(C)=O)c1 | CP(C)c1c[c]cc(S(C)=O)c1 + [H] | 470.7 |
| allyl | C=CCc1cccc(P(C)C)c1 | C=CCc1c[c]cc(P(C)C)c1 + [H] | 469.4 |
| formyl | CP(C)c1cccc(C=O)c1 | CP(C)c1c[c]cc(C=O)c1 + [H] | 470.8 |
| H | dimethylphosphinobenzene, CP(C)c1ccccc1 | CP(C)c1c[c]ccc1 + [H] | 469.2 |
| methoxy | COc1cccc(P(C)C)c1 | COc1c[c]cc(P(C)C)c1 + [H] | 468.8 |

| substituent | molecule | product | bond dissociation enthalpy (kJ/mol) |
| --- | --- | --- | --- |
| chloro | CCCNC(=O)c1cccc(Cl)c1 | [CH2]CC + [NH]C(=O)c1cccc(Cl)c1 | 397.9 |
| fluoro | CCCNC(=O)c1cccc(F)c1 | [CH2]CC + [NH]C(=O)c1cccc(F)c1 | 397.6 |
| acetoxy | CCCNC(=O)c1cccc(OC(C)=O)c1 | [CH2]CC + CC(=O)Oc1cccc(C([NH])=O)c1 | 399.5 |
| bromo | CCCNC(=O)c1cccc(Br)c1 | [CH2]CC + [NH]C(=O)c1cccc(Br)c1 | 398.2 |
| formyl | CCCNC(=O)c1cccc(C=O)c1 | [CH2]CC + [NH]C(=O)c1cccc(C=O)c1 | 399.4 |
| methylthio | CCCNC(=O)c1cccc(SC)c1 | [CH2]CC + CSc1cccc(C([NH])=O)c1 | 396.6 |
| aminomethyl | CCCNC(=O)c1cccc(CN)c1 | [CH2]CC + [NH]C(=O)c1cccc(CN)c1 | 396.6 |
| tert-butyl | CCCNC(=O)c1cccc(C(C)(C)C)c1 | [CH2]CC + CC(C)(C)c1cccc(C([NH])=O)c1 | 395.6 |
| nitro | CCCNC(=O)c1cccc([N+](=O)[O-])c1 | [CH2]CC + [NH]C(=O)c1cccc([N+](=O)[O-])c1 | 401.3 |
| dimethylamino | CCCNC(=O)c1cccc(N(C)C)c1 | [CH2]CC + CN(C)c1cccc(C([NH])=O)c1 | 395.9 |
| mercapto | CCCNC(=O)c1cccc(S)c1 | [CH2]CC + [NH]C(=O)c1cccc(S)c1 | 397.4 |
| carbamoyl | CCCNC(=O)c1cccc(C(N)=O)c1 | [CH2]CC + [NH]C(=O)c1cccc(C(N)=O)c1 | 398.8 |
| phenyl | CCCNC(=O)c1cccc(-c2ccccc2)c1 | [CH2]CC + [NH]C(=O)c1cccc(-c2ccccc2)c1 | 396.4 |
| methoxycarbonyl | CCCNC(=O)c1cccc(C(=O)OC)c1 | [CH2]CC + COC(=O)c1cccc(C([NH])=O)c1 | 399.3 |
| carboxy | CCCNC(=O)c1cccc(C(=O)O)c1 | [CH2]CC + [NH]C(=O)c1cccc(C(=O)O)c1 | 399.8 |
| acetyl | CCCNC(=O)c1cccc(C(C)=O)c1 | [CH2]CC + CC(=O)c1cccc(C([NH])=O)c1 | 398.4 |
| ethynyl | C#Cc1cccc(C(=O)NCCC)c1 | C#Cc1cccc(C([NH])=O)c1 + [CH2]CC | 397.9 |
| cyclopropyl | CCCNC(=O)c1cccc(C2CC2)c1 | [CH2]CC + [NH]C(=O)c1cccc(C2CC2)c1 | 396.7 |
| ethyl | CCCNC(=O)c1cccc(CC)c1 | [CH2]CC + CCc1cccc(C([NH])=O)c1 | 395.9 |
| hydroxy | CCCNC(=O)c1cccc(O)c1 | [CH2]CC + [NH]C(=O)c1cccc(O)c1 | 397.6 |
| H | CCCNC(=O)c1ccccc1 | [CH2]CC + [NH]C(=O)c1ccccc1 | 396.1 |
| amino | CCCNC(=O)c1cccc(N)c1 | [CH2]CC + [NH]C(=O)c1cccc(N)c1 | 396.4 |
| cyano | CCCNC(=O)c1cccc(C#N)c1 | [CH2]CC + N#Cc1cccc(C([NH])=O)c1 | 399.7 |
| vinyl | C=Cc1cccc(C(=O)NCCC)c1 | C=Cc1cccc(C([NH])=O)c1 + [CH2]CC | 396.2 |
| isopropyl | CCCNC(=O)c1cccc(C(C)C)c1 | [CH2]CC + CC(C)c1cccc(C([NH])=O)c1 | 395.8 |
| hydroxymethyl | CCCNC(=O)c1cccc(CO)c1 | [CH2]CC + [NH]C(=O)c1cccc(CO)c1 | 396.7 |
| methoxy | CCCNC(=O)c1cccc(OC)c1 | [CH2]CC + COc1cccc(C([NH])=O)c1 | 396.6 |
| trifluoromethyl | CCCNC(=O)c1cccc(C(F)(F)F)c1 | [CH2]CC + [NH]C(=O)c1cccc(C(F)(F)F)c1 | 398.9 |
| methyl | CCCNC(=O)c1cccc(C)c1 | [CH2]CC + Cc1cccc(C([NH])=O)c1 | 395.8 |
| acetamido | CCCNC(=O)c1cccc(NC(C)=O)c1 | [CH2]CC + CC(=O)Nc1cccc(C([NH])=O)c1 | 398.3 |
| methylsulfonyl | CCCNC(=O)c1cccc(S(C)(=O)=O)c1 | [CH2]CC + CS(=O)(=O)c1cccc(C([NH])=O)c1 | 401.5 |

| substituent | molecule | product | bond dissociation enthalpy (kJ/mol) |
| --- | --- | --- | --- |
| methoxy | COCOCC(C)=O | [CH2]OC + CC(=O)C[O] | 367.4 |
| hydroxy | CC(=O)COCO | CC(=O)C[O] + [CH2]O | 372.7 |
| cyano | CC(=O)COCC#N | CC(=O)C[O] + [CH2]C#N | 310.6 |
| formyl | CC(=O)COCC=O | CC(=O)C[O] + [CH2]C=O | 315.2 |
| benzyl | CC(=O)COCCc1ccccc1 | CC(=O)C[O] + [CH2]Cc1ccccc1 | 362.9 |
| acetyl | CC(=O)COCC(C)=O | [CH2]C(C)=O + CC(=O)C[O] | 323.7 |
| dimethylamino | CC(=O)COCN(C)C | CC(=O)C[O] + [CH2]N(C)C | 338.6 |
| acetamido | CC(=O)COCNC(C)=O | CC(=O)C[O] + [CH2]NC(C)=O | 346.7 |
| cyclopropyl | CC(=O)COCC1CC1 | CC(=O)C[O] + [CH2]C1CC1 | 345.4 |
| aminomethyl | CC(=O)COCCN | CC(=O)C[O] + [CH2]CN | 361.1 |
| nitro | CC(=O)COC[N+](=O)[O-] | CC(=O)C[O] + [CH2][N+](=O)[O-] | 358.1 |
| trifluoromethyl | CC(=O)COCC(F)(F)F | CC(=O)C[O] + [CH2]C(F)(F)F | 351.2 |
| acetoxy | CC(=O)COCOC(C)=O | CC(=O)C[O] + [CH2]OC(C)=O | 370.4 |
| methylthio | CSCOCC(C)=O | [CH2]SC + CC(=O)C[O] | 328.5 |
| fluoro | CC(=O)COCF | CC(=O)C[O] + [CH2]F | 387.9 |
| chloro | CC(=O)COCCl | CC(=O)C[O] + [CH2]Cl | 355.8 |
| tert-butyl | CC(=O)COCC(C)(C)C | CC(=O)C[O] + [CH2]C(C)(C)C | 362.6 |
| mercapto | CC(=O)COCS | CC(=O)C[O] + [CH2]S | 332.1 |
| hydroxymethyl | CC(=O)COCCO | CC(=O)C[O] + [CH2]CO | 362.6 |
| bromo | CC(=O)COCBr | CC(=O)C[O] + [CH2]Br | 359.2 |
| methyl | CCOCC(C)=O | [CH2]C + CC(=O)C[O] | 356.8 |
| ethynyl | C#CCOCC(C)=O | C#C[CH2] + CC(=O)C[O] | 298.3 |
| isopropyl | CC(=O)COCC(C)C | CC(=O)C[O] + [CH2]C(C)C | 359.7 |
| methoxycarbonyl | COC(=O)COCC(C)=O | [CH2]C(=O)OC + CC(=O)C[O] | 330.0 |
| H | COCC(C)=O | [CH3] + CC(=O)C[O] | 347.2 |
| carboxy | CC(=O)COCC(=O)O | CC(=O)C[O] + [CH2]C(=O)O | 328.8 |
| methylsulfonyl | CC(=O)COCS(C)(=O)=O | CC(=O)C[O] + [CH2]S(C)(=O)=O | 364.0 |
| ethyl | CCCOCC(C)=O | [CH2]CC + CC(=O)C[O] | 358.0 |
| vinyl | C=CCOCC(C)=O | [CH2]C=C + CC(=O)C[O] | 292.2 |
| propynyl | CC#CCOCC(C)=O | [CH2]C#CC + CC(=O)C[O] | 299.7 |
| carbamoyl | CC(=O)COCC(N)=O | CC(=O)C[O] + [CH2]C(N)=O | 343.1 |
| phenyl | CC(=O)COCc1ccccc1 | CC(=O)C[O] + [CH2]c1ccccc1 | 303.1 |
| 4-pyridyl | CC(=O)COCc1ccncc1 | CC(=O)C[O] + [CH2]c1ccncc1 | 303.8 |
| amino | CC(=O)COCN | CC(=O)C[O] + [CH2]N | 347.7 |